## Calculated electron affinities of radicals (gas phase, 298.15 K, ±0.02 eV)

radical: anion | electron affinity (eV)
[O-][O+]=C[C]1CCC1: [O-][O+]=C[C-]1CCC1 | 1.588
C#CCCC(=O)N[O]: C#CCCC(=O)N[O-] | 1.821
C#CC[CH]C(=O)NO: C#CC[CH-]C(=O)NO | 2.122
[O]N=C(Br)CS: [O-]N=C(Br)CS | 2.451
CC(=O)[CH]SC[N+](=O)[O-]: CC(=O)[CH-]SC[N+](=O)[O-] | 2.509
ON=C(Br)C[S]: ON=C(Br)C[S-] | 2.574
C#CCCC(=O)[N]O: C#CCCC(=O)[N-]O | 2.598
[CH2]C(=O)CSC[N+](=O)[O-]: [CH2-]C(=O)CSC[N+](=O)[O-] | 2.615
CSC1COC([O])C1: CSC1COC([O-])C1 | 2.664
COP(=O)(OC)OC[S]: COP(=O)(OC)OC[S-] | 2.693
C=CC([S])N=C=O: C=CC([S-])N=C=O | 2.748
CCC([O])=CC(C)=O: CCC([O-])=CC(C)=O | 2.834
[S]c1ncn[nH]1: [S-]c1ncn[nH]1 | 2.931
SC1=NC=N[N]1: Sc1ncn[n-]1 | 3.249
[NH]C(=O)CON=O: [NH-]C(=O)CON=O | 3.328
[C]#CCCC(=O)NO: [C-]#CCCC(=O)NO | 3.650